Conformers (calculated, isolated molecules, atoms numbered as in the SMILES, hydrogens last, ±0.004 eV)

C=CC[C@H]1C[C@@H]1CC(C)=O

conformer	shape	energy above the lowest (eV)
1	C1-C2-C3-C4 -122°; C2-C3-C4-C5 -154°; C5-C6-C7-C8 -158°; C6-C7-C8-C9 172°	0.000
2	C1-C2-C3-C4 -4°; C2-C3-C4-C5 -157°; C5-C6-C7-C8 -149°; C6-C7-C8-C9 -62°	0.016
3	C1-C2-C3-C4 -4°; C2-C3-C4-C5 84°; C5-C6-C7-C8 -155°; C6-C7-C8-C9 176°	0.033
4	C1-C2-C3-C4 -119°; C2-C3-C4-C5 82°; C5-C6-C7-C8 -155°; C6-C7-C8-C9 177°	0.042
5	C1-C2-C3-C4 3°; C2-C3-C4-C5 -154°; C5-C6-C7-C8 87°; C6-C7-C8-C9 -176°	0.043

O=C([C@H]1CCC[C@H](S)OC1)[C@@H]1CCCC[C@H]1NO

conformer	shape	energy above the lowest (eV)
1	O1-C2-C3-C4 -48°; C6-C7-S8-H27 -54°; O1-C2-C11-C12 -127°; C15-C16-N17-O18 61°; C16-N17-O18-H41 106°; C2 on C11 equatorial; N17 on C16 equatorial	0.000
2	O1-C2-C3-C4 -36°; C6-C7-S8-H27 -51°; O1-C2-C11-C12 106°; C15-C16-N17-O18 -163°; C16-N17-O18-H41 -132°; C2 on C11 axial; N17 on C16 axial	0.017
3	O1-C2-C3-C4 -123°; C6-C7-S8-H27 170°; O1-C2-C11-C12 -10°; C15-C16-N17-O18 179°; C16-N17-O18-H41 125°; C2 on C11 axial; N17 on C16 axial	0.047
4	O1-C2-C3-C4 -49°; C6-C7-S8-H27 55°; O1-C2-C11-C12 -126°; C15-C16-N17-O18 61°; C16-N17-O18-H41 107°; C2 on C11 equatorial; N17 on C16 equatorial	0.049
5	O1-C2-C3-C4 -8°; C6-C7-S8-H27 -53°; O1-C2-C11-C12 136°; C15-C16-N17-O18 177°; C16-N17-O18-H41 122°; C2 on C11 axial; N17 on C16 axial	0.052

O=C([C@H]1CCC[C@@H](S)OC1)[C@H]1CCCC[C@H]1NO

conformer	shape	energy above the lowest (eV)
1	O1-C2-C3-C4 -34°; C6-C7-S8-H27 -170°; O1-C2-C11-C12 -29°; C15-C16-N17-O18 -78°; C16-N17-O18-H41 126°; C2 on C11 equatorial; N17 on C16 axial	0.000
2	O1-C2-C3-C4 159°; C6-C7-S8-H27 48°; O1-C2-C11-C12 -54°; C15-C16-N17-O18 -166°; C16-N17-O18-H41 -131°; C2 on C11 axial; N17 on C16 equatorial; hydrogen bond O18-H···O9 1.85 Å	0.034
3	O1-C2-C3-C4 159°; C6-C7-S8-H27 -32°; O1-C2-C11-C12 -53°; C15-C16-N17-O18 -164°; C16-N17-O18-H41 -132°; C2 on C11 axial; N17 on C16 equatorial; hydrogen bond O18-H···O9 1.88 Å	0.094
4	O1-C2-C3-C4 -7°; C6-C7-S8-H27 51°; O1-C2-C11-C12 161°; C15-C16-N17-O18 -145°; C16-N17-O18-H41 -126°; C2 on C11 equatorial; N17 on C16 axial; hydrogen bond O18-H···O9 1.90 Å	0.133
5	O1-C2-C3-C4 -9°; C6-C7-S8-H27 55°; O1-C2-C11-C12 -70°; C15-C16-N17-O18 -63°; C16-N17-O18-H41 -124°; C2 on C11 axial; N17 on C16 equatorial	0.188

CCC/N=C(/CCC#N)OC

conformer	shape	energy above the lowest (eV)
1	C1-C2-C3-N4 64°; C2-C3-N4-C5 -175°; N4-C5-C6-C7 0°; C5-C6-C7-C8 -179°; N4-C5-O10-C11 179°	0.000
2	C1-C2-C3-N4 -176°; C2-C3-N4-C5 -87°; N4-C5-C6-C7 1°; C5-C6-C7-C8 180°; N4-C5-O10-C11 -175°	0.016
3	C1-C2-C3-N4 65°; C2-C3-N4-C5 -171°; N4-C5-C6-C7 -8°; C5-C6-C7-C8 -69°; N4-C5-O10-C11 176°	0.025
4	C1-C2-C3-N4 -62°; C2-C3-N4-C5 -87°; N4-C5-C6-C7 -1°; C5-C6-C7-C8 180°; N4-C5-O10-C11 -177°	0.030

CCC/N=C(\CCC#N)OC

conformer	shape	energy above the lowest (eV)
1	C1-C2-C3-N4 67°; C2-C3-N4-C5 -118°; N4-C5-C6-C7 -102°; C5-C6-C7-C8 65°; N4-C5-O10-C11 2°	0.000
2	C1-C2-C3-N4 64°; C2-C3-N4-C5 -174°; N4-C5-C6-C7 -111°; C5-C6-C7-C8 65°; N4-C5-O10-C11 1°	0.009
3	C1-C2-C3-N4 -59°; C2-C3-N4-C5 -92°; N4-C5-C6-C7 129°; C5-C6-C7-C8 -61°; N4-C5-O10-C11 -2°	0.014
4	C1-C2-C3-N4 180°; C2-C3-N4-C5 177°; N4-C5-C6-C7 -111°; C5-C6-C7-C8 65°; N4-C5-O10-C11 2°	0.014
5	C1-C2-C3-N4 64°; C2-C3-N4-C5 -171°; N4-C5-C6-C7 -169°; C5-C6-C7-C8 180°; N4-C5-O10-C11 -1°	0.021

COc1[nH]cnc1SCSC(F)F

conformer	shape	energy above the lowest (eV)
1	C1-O2-C3-N4 161°; N6-C7-S8-C9 -64°; C7-S8-C9-S10 -67°; S8-C9-S10-C11 89°; C9-S10-C11-F12 128°	0.000
2	C1-O2-C3-N4 160°; N6-C7-S8-C9 -64°; C7-S8-C9-S10 -71°; S8-C9-S10-C11 -69°; C9-S10-C11-F12 171°	0.007
3	C1-O2-C3-N4 171°; N6-C7-S8-C9 -64°; C7-S8-C9-S10 -67°; S8-C9-S10-C11 -85°; C9-S10-C11-F12 66°	0.023
4	C1-O2-C3-N4 -166°; N6-C7-S8-C9 -92°; C7-S8-C9-S10 45°; S8-C9-S10-C11 54°; C9-S10-C11-F12 175°	0.033
5	C1-O2-C3-N4 -169°; N6-C7-S8-C9 62°; C7-S8-C9-S10 69°; S8-C9-S10-C11 80°; C9-S10-C11-F12 163°	0.049